Bond lengths and angles of NCSCC(F)(F)F, computed (isolated molecules, atoms numbered as in the SMILES, hydrogens last):

bond: length (Å)
- N1-C2: 1.450
- C2-S3: 1.810
- S3-C4: 1.797
- C4-C5: 1.507
- C5-F6: 1.341
- C5-F7: 1.340
- C5-F8: 1.334
- N1-H9: 1.011
- N1-H10: 1.011
- C2-H11: 1.087
- C2-H12: 1.093
- C4-H13: 1.087
- C4-H14: 1.089

angle: value (degrees)
- N1-C2-S3: 111.4
- C2-S3-C4: 99.6
- S3-C4-C5: 114.2
- C4-C5-F6: 110.2
- C4-C5-F7: 112.3
- C4-C5-F8: 112.5
- F6-C5-F7: 107.0
- F6-C5-F8: 107.2
- F7-C5-F8: 107.3